Conformers of C#C[C@H]1C[C@H](NC(=O)c2ccccc2)C[C@H]2C[C@@H](CC)NC[C@H]21, calculated (gas phase, atoms numbered as in the SMILES, hydrogens last, ±0.4 kJ/mol)

| conformer | shape | ΔE (kJ/mol) |
| --- | --- | --- |
| 1 | C4-C5-N6-C7 80°; C5-N6-C7-O8 -4°; N6-C7-C9-C10 25°; C17-C18-C19-C20 -160°; C2 on C3 equatorial; N6 on C5 axial; C17 on C16 equatorial; C22 on C23 axial; C15 on C16 axial; C19 on C18 axial; C3 on C23 equatorial | 0.0 |
| 2 | C4-C5-N6-C7 159°; C5-N6-C7-O8 -3°; N6-C7-C9-C10 19°; C17-C18-C19-C20 -50°; C2 on C3 equatorial; N6 on C5 axial; C17 on C16 equatorial; C22 on C23 axial; C15 on C16 axial; C19 on C18 axial; C3 on C23 equatorial | 3.2 |
| 3 | C4-C5-N6-C7 161°; C5-N6-C7-O8 -3°; N6-C7-C9-C10 23°; C17-C18-C19-C20 -172° | 7.3 |
| 4 | C4-C5-N6-C7 159°; C5-N6-C7-O8 5°; N6-C7-C9-C10 157°; C17-C18-C19-C20 -170° | 9.3 |
| 5 | C4-C5-N6-C7 159°; C5-N6-C7-O8 -5°; N6-C7-C9-C10 21°; C17-C18-C19-C20 -170° | 10.3 |